**Conformers, computed (isolated molecules, atoms numbered as in the SMILES, hydrogens last, ±0.004 eV)**

N[C@@H]1CC[C@@H](Oc2ccccc2)CC1

conformer,shape,energy above the lowest (eV)
1,H15-N1-C2-C3 -179°; C4-C5-O6-C7 -79°; C5-O6-C7-C8 180°; N1 on C2 equatorial; O6 on C5 equatorial,0.000
2,H15-N1-C2-C3 -178°; C4-C5-O6-C7 -164°; C5-O6-C7-C8 -174°; N1 on C2 axial; O6 on C5 axial,0.009
3,H15-N1-C2-C3 -55°; C4-C5-O6-C7 -162°; C5-O6-C7-C8 3°; N1 on C2 equatorial; O6 on C5 equatorial,0.016
4,H15-N1-C2-C3 63°; C4-C5-O6-C7 -160°; C5-O6-C7-C8 1°; N1 on C2 equatorial; O6 on C5 equatorial,0.017
5,H15-N1-C2-C3 -60°; C4-C5-O6-C7 -164°; C5-O6-C7-C8 -175°; N1 on C2 axial; O6 on C5 axial,0.071

N[C@@H]1CC[C@@H](c2ccc([N+](=O)[O-])cc2)CC1

conformer,shape,energy above the lowest (eV)
1,H17-N1-C2-C3 -178°; C4-C5-C6-C7 62°; C8-C9-N10-O11 -180°; N1 on C2 equatorial; C6 on C5 equatorial,0.000
2,H17-N1-C2-C3 -61°; C4-C5-C6-C7 -109°; C8-C9-N10-O11 1°,0.268
3,H17-N1-C2-C3 -169°; C4-C5-C6-C7 -109°; C8-C9-N10-O11 -1°,0.282
4,H17-N1-C2-C3 65°; C4-C5-C6-C7 -112°; C8-C9-N10-O11 178°,0.318
5,H17-N1-C2-C3 61°; C4-C5-C6-C7 -112°; C8-C9-N10-O11 1°,0.347

N[C@@H]1CC[C@H](c2cccs2)CC1

conformer,shape,energy above the lowest (eV)
1,H13-N1-C2-C3 -60°; C4-C5-C6-C7 117°; N1 on C2 axial; C6 on C5 equatorial,0.000
2,H13-N1-C2-C3 61°; C4-C5-C6-C7 118°; N1 on C2 axial; C6 on C5 equatorial,0.032
3,H13-N1-C2-C3 -61°; C4-C5-C6-C7 116°; N1 on C2 equatorial; C6 on C5 axial,0.072
4,H13-N1-C2-C3 179°; C4-C5-C6-C7 116°; N1 on C2 equatorial; C6 on C5 axial,0.073
5,H13-N1-C2-C3 -61°; C4-C5-C6-C7 -63°; N1 on C2 equatorial; C6 on C5 axial,0.084